Calculated isomers (isolated molecules, 298.15 K, ±0.4 kcal/mol)

C6H9N2OP:

| isomer | ΔH relative to the lowest isomer listed (kcal/mol) |
| --- | --- |
| CP(C)[C@@H]1NC(=O)[C@H]1C#N | 21.2 |
| CP(C)CC(=O)/N=C/C#N | 25.6 |
| CP(C)c1ccnc(O)n1 | 0.0 |
| CP(C)c1cc(C=O)[nH]n1 | 20.4 |

C7H5F6N3O3S:

| isomer | ΔH relative to the lowest isomer listed (kcal/mol) |
| --- | --- |
| OC[C@@](OC(F)(F)F)(c1nsc(/C=N/O)n1)C(F)(F)F | 1.2 |
| OC[C@@](OC(F)(F)F)(c1nsc(/C=N\O)n1)C(F)(F)F | 0.0 |